Electron affinities of radicals, computed (isolated molecules, 298.15 K, ±0.02 eV)

{"radical": "COC[N]C(=O)CS", "anion": "COC[N-]C(=O)CS", "electron_affinity_ev": 3.231}
{"radical": "COCNC(=O)[CH]S", "anion": "COCNC(=O)[CH-]S", "electron_affinity_ev": 1.814}
{"radical": "COCNC(=O)C[S]", "anion": "COCNC(=O)C[S-]", "electron_affinity_ev": 2.734}